Calculated reaction thermochemistry (gas phase, 298.15 K, ±0.5 kcal/mol):

reaction	type	ΔH (kcal/mol)
C#CC(C)C=O + methylamine (CN) = C#CC(C)C=NC + water (O)	imine formation with methylamine	-5.1